Bonds broken and formed (computed, isolated molecules, 298.15 K, bond dissociation enthalpies in kJ/mol, ±3 kJ/mol):

N#Cc1ccc2cc(CO)oc2c1 + O → OCO + N#Cc1ccc2ccoc2c1; broken C-C in N#Cc1ccc2cc(CO)oc2c1 453.0, O-H in O 496.4; formed C-O in OCO 412.8, C-H in N#Cc1ccc2ccoc2c1 501.8; ΔH 949.4 - 914.6 = 34.8 kJ/mol

N#Cc1ccc2cc(Cc3ccccc3)oc2c1 + Cl → N#Cc1ccc2cc(C(Cl)c3ccccc3)oc2c1 + [H][H]; broken C-H in N#Cc1ccc2cc(Cc3ccccc3)oc2c1 330.4, Cl-H in Cl 431.1; formed C-Cl in N#Cc1ccc2cc(C(Cl)c3ccccc3)oc2c1 249.3, H-H in [H][H] 435.4; ΔH 761.5 - 684.7 = 76.8 kJ/mol

NC(=O)c1cc2ccc(C=O)cc2o1 + CCl → Cc1ccc2cc(C(N)=O)oc2c1 + O=CCl; broken C-C in NC(=O)c1cc2ccc(C=O)cc2o1 417.0, C-Cl in CCl 349.7; formed C-C in Cc1ccc2cc(C(N)=O)oc2c1 433.4, C-Cl in O=CCl 347.1; ΔH 766.7 - 780.5 = -13.8 kJ/mol

NC(=O)c1ccc2cc(Br)oc2c1 + S → NC(=O)c1ccc2cc(S)oc2c1 + Br; broken C-Br in NC(=O)c1ccc2cc(Br)oc2c1 359.5, S-H in S 380.5; formed C-S in NC(=O)c1ccc2cc(S)oc2c1 395.8, Br-H in Br 364.7; ΔH 740.0 - 760.5 = -20.5 kJ/mol